Conformers (calculated, isolated molecules, atoms numbered as in the SMILES, hydrogens last, from a machine-learned potential, ±0.4 kJ/mol)

CN[C@H]1CN[C@@H](Cl)[C@@H]1O:

conformer	shape	relative energy (kJ/mol)
1	C1-N2-C3-C4 69°; C6-C8-O9-H20 -56°	0.0
2	C1-N2-C3-C4 169°; C6-C8-O9-H20 76°	3.6
3	C1-N2-C3-C4 -46°; C6-C8-O9-H20 -180°	8.0
4	C1-N2-C3-C4 70°; C6-C8-O9-H20 -169°	15.9
5	C1-N2-C3-C4 -76°; C6-C8-O9-H20 67°	16.1

CN[C@H]1CN[C@H](N(C)c2nnn[nH]2)[C@H]1C(=O)OC:

conformer	shape	relative energy (kJ/mol)
1	C1-N2-C3-C4 69°; N5-C6-N7-C8 162°; C6-N7-C9-N10 -146°; C6-C14-C15-O16 52°; C14-C15-O17-C18 -178°; hydrogen bond N13-H···N5 2.19 Å	0.0
2	C1-N2-C3-C4 81°; N5-C6-N7-C8 -34°; C6-N7-C9-N10 -156°; C6-C14-C15-O16 -2°; C14-C15-O17-C18 -178°; hydrogen bond N13-H···O16 2.04 Å	8.6
3	C1-N2-C3-C4 -59°; N5-C6-N7-C8 -29°; C6-N7-C9-N10 -146°; C6-C14-C15-O16 4°; C14-C15-O17-C18 179°; hydrogen bond N13-H···O16 2.06 Å	15.3
4	C1-N2-C3-C4 163°; N5-C6-N7-C8 170°; C6-N7-C9-N10 -140°; C6-C14-C15-O16 -157°; C14-C15-O17-C18 180°; hydrogen bond N13-H···N5 2.17 Å	16.2